# Tautomeric equilibria (computed, gas phase, 298.15 K, ±2 kJ/mol)

tautomer A: tautomer B | ΔH (A to B) (kJ/mol) | ΔG (A to B) (kJ/mol) | B at equilibrium (%)
- C=CCOC(=O)C(N)Br: C=CCOC(O)C(=N)Br | 86.2 | 86.4 | <1
- C=CCOC(=O)C(N)Br: C=CCOC(O)=C(N)Br | 108.9 | 110.6 | <1
- C=CCOC(=O)C(N)C#N: C=CCOC(O)=C(N)C#N | 77.0 | 75.0 | <1
- C=CCOC(=O)C(N)C#N: C=CCOC(O)C(=N)C#N | 81.1 | 82.7 | <1
- C=CCOC(=O)C(N)C(C)(C)C: C=CCOC(O)=C(N)C(C)(C)C | 108.1 | 109.8 | <1
- C=CCOC(=O)C(N)C(C)(C)C: C=CCOC(O)C(=N)C(C)(C)C | 93.2 | 92.0 | <1
- C=CCOC(=O)C(N)C(C)=O: C=CCOC(=O)C(N)=C(C)O | -3.6 | -2.4 | 73
- C=CCOC(=O)C(N)C(C)=O: C=CCOC(O)C(=N)C(C)=O | 85.6 | 84.5 | <1
- C=CCOC(=O)C(N)C(C)=O: C=CCOC(=O)C(N)C(=C)O | 42.8 | 46.1 | <1
- C=CCOC(=O)C(N)C(C)=O: C=CCOC(=O)C(=N)C(C)O | 30.3 | 31.0 | <1
- C=CCOC(=O)C(N)C(C)C: C=CCOC(O)=C(N)C(C)C | 98.8 | 99.0 | <1
- C=CCOC(=O)C(N)C(C)C: C=CCOC(O)C(=N)C(C)C | 80.2 | 82.6 | <1
- C=CCOC(=O)C(N)C(C)C: C=CCOC(O)C(N)=C(C)C | 91.8 | 91.4 | <1
- C=CCOC(=O)C(N)C(F)(F)F: C=CCOC(O)=C(N)C(F)(F)F | 89.3 | 90.7 | <1
- C=CCOC(=O)C(N)C(F)(F)F: C=CCOC(O)C(=N)C(F)(F)F | 107.4 | 107.4 | <1
- C=CCOC(=O)C(N)C(N)=O: C=CCOC(O)C(=N)C(N)=O | 78.2 | 79.2 | <1
- C=CCOC(=O)C(N)C(N)=O: C=CCOC(=O)C(N)C(=N)O | 54.9 | 56.5 | <1
- C=CCOC(=O)C(N)C(N)=O: C=CCOC(O)C(=N)C(=N)O | 131.4 | 135.2 | <1
- C=CCOC(=O)C(N)C(N)=O: C=CCOC(O)=C(N)C(N)=O | 34.4 | 36.5 | <1
- C=CCOC(=O)C(N)C=O: C=CCOC(=O)C(N)=CO | -6.6 | -6.2 | 93
- C=CCOC(=O)C(N)C=O: C=CCOC(=O)C(=N)CO | 13.1 | 15.4 | <1
- C=CCOC(=O)C(N)C=O: C=CCOC(O)C(=N)C=O | 85.9 | 88.0 | <1
- C=CCOC(=O)C(N)CC: C=CCOC(O)C(=N)CC | 73.6 | 73.5 | <1
- C=CCOC(=O)C(N)CC: C=CCOC(O)=C(N)CC | 106.8 | 104.5 | <1
- C=CCOC(=O)C(N)CC: C=CCOC(O)C(N)=CC | 86.7 | 87.0 | <1
- C=CCOC(=O)C(N)CN: C=CCOC(O)C(N)C=N | 75.5 | 77.4 | <1
- C=CCOC(=O)C(N)CN: C=CCOC(O)C(N)=CN | 79.5 | 80.1 | <1
- C=CCOC(=O)C(N)CN: C=CCOC(O)C(=N)CN | 75.3 | 74.5 | <1
- C=CCOC(=O)C(N)CN: C=CCOC(O)=C(N)CN | 94.8 | 95.5 | <1
- C=CCOC(=O)C(N)NC(C)=O: C=CCOC(O)C(N)=NC(=C)O | 132.3 | 137.6 | <1
- C=CCOC(=O)C(N)NC(C)=O: C=CCOC(=O)C(N)NC(=C)O | 97.5 | 102.4 | <1
- C=CCOC(=O)C(N)NC(C)=O: C=CCOC(O)C(=N)NC(=C)O | 133.8 | 137.8 | <1
- C=CCOC(=O)C(N)NC(C)=O: C=CCOC(O)=C(N)NC(C)=O | 78.8 | 82.3 | <1
- C=CCOC(=O)C(N)O: C=CCOC(O)C(N)=O | -11.1 | -10.0 | 98
- C=CCOC(=O)C(N)O: C=CCOC(O)C(=N)O | 53.0 | 52.6 | <1
- C=CCOC(=O)C(N)O: C=CCOC(O)=C(N)O | 109.6 | 108.6 | <1